Proton affinities, calculated (isolated molecules, 298.15 K, ±0.02 eV)

**COC(=O)NCS(C)(=O)=O**

ion formed: atom | proton affinity (eV)
COC(=[OH+])NCS(C)(=O)=O: O | 8.978

**COCNC(=O)OC**

COCNC(=[OH+])OC: O | 8.833

**COCNC(=O)OCBr**

COCNC(=[OH+])OCBr: O | 8.861

**COCNC(=O)OCC#N**

COCNC(=[OH+])OCC#N: O | 8.715

**COCNC(=O)OCC(=O)O**

COCNC(=[OH+])OCC(=O)O: O | 9.044

**COCNC(=O)OCC(C)(C)C**

COCNC(=[OH+])OCC(C)(C)C: O | 9.313
COCNC(=O)[OH+]CC(C)(C)C: O | 8.509

**COCNC(=O)OCC(C)=O**

COCNC(=[OH+])OCC(C)=O: O | 9.173
C[OH+]CNC(=O)OCC(C)=O: O | 9.121

**COCNC(=O)OCC(C)C**

COCNC(=[OH+])OCC(C)C: O | 9.224
COCNC(=O)[OH+]CC(C)C: O | 8.409